Calculated bond dissociation enthalpy by substituent (gas phase, 298.15 K, ±2 kJ/mol)

substituent: molecule; product; bond dissociation enthalpy (kJ/mol)
- cyano: CN(C)C(N)(C#N)CC#N; CN(C)[C](N)CC#N + [C]#N; 450
- methylthio: CSCC(N)(C#N)N(C)C; CSC[C](N)N(C)C + [C]#N; 453
- isopropenyl: C=C(C)CC(N)(C#N)N(C)C; C=C(C)C[C](N)N(C)C + [C]#N; 454
- 4-(trifluoromethyl)phenyl: CN(C)C(N)(C#N)Cc1ccc(C(F)(F)F)cc1; CN(C)[C](N)Cc1ccc(C(F)(F)F)cc1 + [C]#N; 457
- acetamido: CC(=O)NCC(N)(C#N)N(C)C; CC(=O)NC[C](N)N(C)C + [C]#N; 458
- H: CN(C)C(C)(N)C#N; C[C](N)N(C)C + [C]#N; 462
- amino: CN(C)C(N)(C#N)CN; CN(C)[C](N)CN + [C]#N; 463

- dihydroxyboryl: O=CC(CB(O)O)C(=O)O; [CH]=O + O=C(O)[CH]CB(O)O; 296
- isopropyl: CC(C)CC(C=O)C(=O)O; CC(C)C[CH]C(=O)O + [CH]=O; 309
- H: CC(C=O)C(=O)O; C[CH]C(=O)O + [CH]=O; 310
- 4-fluorophenyl: O=CC(Cc1ccc(F)cc1)C(=O)O; [CH]=O + O=C(O)[CH]Cc1ccc(F)cc1; 313
- 4-cyanophenyl: N#Cc1ccc(CC(C=O)C(=O)O)cc1; N#Cc1ccc(C[CH]C(=O)O)cc1 + [CH]=O; 313
- propynyl: CC#CCC(C=O)C(=O)O; CC#CC[CH]C(=O)O + [CH]=O; 314
- propargyl: C#CCCC(C=O)C(=O)O; C#CCC[CH]C(=O)O + [CH]=O; 316
- chloromethyl: O=CC(CCCl)C(=O)O; [CH]=O + O=C(O)[CH]CCCl; 317